## Conformers (computed, gas phase, atoms numbered as in the SMILES, hydrogens last, machine-learned potential, ±0.4 kJ/mol)

### NC/C=C\c1ccc(Cl)cc1

conformer,shape,relative energy (kJ/mol)
1,H12-N1-C2-C3 51°; N1-C2-C3-C4 92°; C3-C4-C5-C6 147°,0.0
2,H12-N1-C2-C3 176°; N1-C2-C3-C4 142°; C3-C4-C5-C6 38°,0.5
3,H12-N1-C2-C3 60°; N1-C2-C3-C4 131°; C3-C4-C5-C6 39°,1.4
4,H12-N1-C2-C3 -50°; N1-C2-C3-C4 107°; C3-C4-C5-C6 142°,3.1
5,H12-N1-C2-C3 57°; N1-C2-C3-C4 0°; C3-C4-C5-C6 -91°,14.6

### CN(C)[C@@H]1CC[C@@H](NCO[C@@H]2COC[C@@H]2[Si](C)(C)C)O1

conformer,shape,relative energy (kJ/mol)
1,C1-N2-C4-C5 68°; C6-C7-N8-C9 -166°; C7-N8-C9-O10 -94°; N8-C9-O10-C11 74°; C9-O10-C11-C12 -108°,0.0
2,C1-N2-C4-C5 -175°; C6-C7-N8-C9 158°; C7-N8-C9-O10 -99°; N8-C9-O10-C11 168°; C9-O10-C11-C12 -79°,0.2
3,C1-N2-C4-C5 -67°; C6-C7-N8-C9 -162°; C7-N8-C9-O10 -53°; N8-C9-O10-C11 -65°; C9-O10-C11-C12 -69°,4.9
4,C1-N2-C4-C5 -176°; C6-C7-N8-C9 -83°; C7-N8-C9-O10 68°; N8-C9-O10-C11 101°; C9-O10-C11-C12 -57°,6.9
5,C1-N2-C4-C5 -70°; C6-C7-N8-C9 62°; C7-N8-C9-O10 -88°; N8-C9-O10-C11 -66°; C9-O10-C11-C12 -75°,9.2